# Calculated enthalpies of homolysis (gas phase, 298.15 K, some bonds left out, ±0.02 eV)

## O=C(O)CCC(F)Cl

bond: radicals formed | enthalpy of homolysis (eV)
C-Cl: O=C(O)CC[CH]F + chlorine atom, [Cl] | 3.738
C-C: [CH2]C(=O)O + [CH2]C(F)Cl | 3.802
C-C: [CH2]CC(=O)O + F[CH]Cl | 4.026
C-C: O=[C]O + [CH2]CC(F)Cl | 4.059
C-H: O=C(O)[CH]CC(F)Cl + hydrogen atom, [H] | 4.138
C-H: O=C(O)CC[C](F)Cl + hydrogen atom, [H] | 4.295
C-H: O=C(O)C[CH]C(F)Cl + hydrogen atom, [H] | 4.382
C-O: O=[C]CCC(F)Cl + hydroxyl radical, [OH] | 4.784
O-H: [O]C(=O)CCC(F)Cl + hydrogen atom, [H] | 4.816
C-F: O=C(O)CC[CH]Cl + fluorine atom, [F] | 4.866

## COc1nncnc1N(C)C1(C=O)CCNC1

C-N: C[N]c1ncnnc1OC + O=C[C]1CCNC1 | 2.827
C-O: methyl radical, [CH3] + CN(c1ncnnc1[O])C1(C=O)CCNC1 | 2.883
C-N: COc1nncnc1[N]C1(C=O)CCNC1 + methyl radical, [CH3] | 3.269
C-C: COc1nncnc1N(C)[C]1CCNC1 + formyl radical, [CH]=O | 3.313
C-H: COc1nncnc1N(C)C1(C=O)[CH]NCC1 + hydrogen atom, [H] | 3.797
C-H: COc1nncnc1N(C)C1([C]=O)CCNC1 + hydrogen atom, [H] | 3.906
C-H: COc1nncnc1N(C)C1(C=O)C[CH]NC1 + hydrogen atom, [H] | 4.012
C-H: [CH2]N(c1ncnnc1OC)C1(C=O)CCNC1 + hydrogen atom, [H] | 4.056
N-H: COc1nncnc1N(C)C1(C=O)CC[N]C1 + hydrogen atom, [H] | 4.095
C-N: COc1[c]ncnn1 + C[N]C1(C=O)CCNC1 | 4.166
C-H: COc1nncnc1N(C)C1(C=O)[CH]CNC1 + hydrogen atom, [H] | 4.257
C-O: methoxy radical, C[O] + CN(c1[c]nncn1)C1(C=O)CCNC1 | 4.285
C-H: [CH2]Oc1nncnc1N(C)C1(C=O)CCNC1 + hydrogen atom, [H] | 4.319
C-H: COc1nn[c]nc1N(C)C1(C=O)CCNC1 + hydrogen atom, [H] | 4.804

## CC(C)CC(=O)OCCO

C-C: isopropyl radical, C[CH]C + [CH2]C(=O)OCCO | 3.684
C-C: [CH2]OC(=O)CC(C)C + [CH2]O | 3.788
C-C: methyl radical, [CH3] + C[CH]CC(=O)OCCO | 3.859
C-O: CC(C)CC([O])=O + [CH2]CO | 3.918
C-H: CC(C)CC(=O)OC[CH]O + hydrogen atom, [H] | 3.978
C-C: [CH2]C(C)C + O=[C]OCCO | 4.097
C-H: CC(C)[CH]C(=O)OCCO + hydrogen atom, [H] | 4.158
C-O: [CH2]COC(=O)CC(C)C + hydroxyl radical, [OH] | 4.160
C-H: C[C](C)CC(=O)OCCO + hydrogen atom, [H] | 4.217
C-H: CC(C)CC(=O)O[CH]CO + hydrogen atom, [H] | 4.308
C-O: CC(C)C[C]=O + [O]CCO | 4.343
C-H: [CH2]C(C)CC(=O)OCCO + hydrogen atom, [H] | 4.447
O-H: CC(C)CC(=O)OCC[O] + hydrogen atom, [H] | 4.638

## COCCOP(=O)(OC)OC

C-O: methyl radical, [CH3] + COP(=O)(OC)OCC[O] | 3.665
C-O: methoxy radical, C[O] + [CH2]COP(=O)(OC)OC | 3.756
C-C: [CH2]OC + [CH2]OP(=O)(OC)OC | 3.772
C-O: COCCOP([O])(=O)OC + methyl radical, [CH3] | 3.942
C-O: [CH2]COC + COP([O])(=O)OC | 4.004
C-H: CO[CH]COP(=O)(OC)OC + hydrogen atom, [H] | 4.080
C-H: [CH2]OCCOP(=O)(OC)OC + hydrogen atom, [H] | 4.193
C-H: COC[CH]OP(=O)(OC)OC + hydrogen atom, [H] | 4.259
C-H: [CH2]OP(=O)(OC)OCCOC + hydrogen atom, [H] | 4.349
O-P: COCCO[P](=O)OC + methoxy radical, C[O] | 4.886
O-P: COCC[O] + CO[P](=O)OC | 4.901

## CCC(N)CCc1ccccc1

C-C: [CH2]C(N)CC + benzyl radical, [CH2]c1ccccc1 | 3.389
C-C: ethyl radical, [CH2]C + N[CH]CCc1ccccc1 | 3.558
C-C: CC[CH]N + [CH2]Cc1ccccc1 | 3.637
C-N: CC[CH]CCc1ccccc1 + amino radical, [NH2] | 3.748
C-H: CCC(N)C[CH]c1ccccc1 + hydrogen atom, [H] | 3.834
C-C: methyl radical, [CH3] + [CH2]C(N)CCc1ccccc1 | 3.897
C-H: CC[C](N)CCc1ccccc1 + hydrogen atom, [H] | 3.980
C-H: C[CH]C(N)CCc1ccccc1 + hydrogen atom, [H] | 4.291
C-H: CCC(N)[CH]Cc1ccccc1 + hydrogen atom, [H] | 4.324
N-H: CCC([NH])CCc1ccccc1 + hydrogen atom, [H] | 4.348
C-H: [CH2]CC(N)CCc1ccccc1 + hydrogen atom, [H] | 4.384
C-C: [CH2]CC(N)CC + phenyl radical, [c]1ccccc1 | 4.464
C-H: CCC(N)CCc1[c]cccc1 + hydrogen atom, [H] | 4.870
C-H: CCC(N)CCc1c[c]ccc1 + hydrogen atom, [H] | 4.871
C-H: CCC(N)CCc1cc[c]cc1 + hydrogen atom, [H] | 4.890

## CCc1ccncc1C(C)(C)C

C-C: CCc1ccncc1[C](C)C + methyl radical, [CH3] | 3.288
C-C: methyl radical, [CH3] + [CH2]c1ccncc1C(C)(C)C | 3.366
C-H: C[CH]c1ccncc1C(C)(C)C + hydrogen atom, [H] | 3.812
C-C: CCc1[c]cncc1 + tert-butyl radical, C[C](C)C | 4.054
C-C: ethyl radical, [CH2]C + CC(C)(C)c1[c]ccnc1 | 4.148
C-H: [CH2]C(C)(C)c1cnccc1CC + hydrogen atom, [H] | 4.338
C-H: [CH2]Cc1ccncc1C(C)(C)C + hydrogen atom, [H] | 4.402
C-H: CCc1ccn[c]c1C(C)(C)C + hydrogen atom, [H] | 4.526
C-H: CCc1c[c]ncc1C(C)(C)C + hydrogen atom, [H] | 4.661
C-H: CCc1[c]cncc1C(C)(C)C + hydrogen atom, [H] | 4.863

## N#CCC(CF)N=O

C-N: N#CC[CH]CF + [N]=O | 1.624
C-C: [CH2]C#N + O=N[CH]CF | 2.209
C-C: N#CC[CH]N=O + [CH2]F | 2.603
C-H: N#CC[C](CF)N=O + hydrogen atom, [H] | 3.006
C-H: N#C[CH]C(CF)N=O + hydrogen atom, [H] | 4.018
C-H: N#CCC([CH]F)N=O + hydrogen atom, [H] | 4.194

## CC(C)(C)C1CCN(N)CC1

N-N: CC(C)(C)C1CC[N]CC1 + amino radical, [NH2] | 2.789
N-H: CC(C)(C)C1CCN([NH])CC1 + hydrogen atom, [H] | 3.525
C-C: tert-butyl radical, C[C](C)C + NN1CC[CH]CC1 | 3.634
C-C: methyl radical, [CH3] + C[C](C)C1CCN(N)CC1 | 3.722
C-H: CC(C)(C)C1C[CH]N(N)CC1 + hydrogen atom, [H] | 4.023
C-H: CC(C)(C)[C]1CCN(N)CC1 + hydrogen atom, [H] | 4.231
C-H: CC(C)(C)C1[CH]CN(N)CC1 + hydrogen atom, [H] | 4.322
C-H: [CH2]C(C)(C)C1CCN(N)CC1 + hydrogen atom, [H] | 4.410